Relaxed molecules, calculated positions (Å). Atoms in the order of the SMILES, hydrogens last

**C=C[C@H](N)O/C=C\CO**

Bonds of each atom but hydrogen, with their lengths:
C1: C2 1.329, H10 1.080, H11 1.080
C2: C1 1.329, C3 1.497, H12 1.083
C3: C2 1.497, N4 1.424, O5 1.453, H13 1.095
N4: C3 1.424, H14 1.010, H15 1.012
O5: C3 1.453, C6 1.369
C6: O5 1.369, C7 1.332, H16 1.086
C7: C6 1.332, C8 1.501, H17 1.081
C8: C7 1.501, O9 1.414, H18 1.098, H19 1.089
O9: C8 1.414, H20 0.962

Angles: C1–C2–C3 124°, C2–C3–N4 113°, C2–C3–O5 105°, N4–C3–O5 114°, C3–O5–C6 113°, O5–C6–C7 123°, C6–C7–C8 126°, C7–C8–O9 114°

C3 [C@H]: H13, N4, O5 anticlockwise seen from C2
C6=C7 Z: O5 and C8 on the same side

Positions:
C1 -1.499 -1.194 -2.702
C2 -0.887 -1.495 -1.561
C3 -1.067 -0.734 -0.285
N4 -1.662 0.544 -0.487
O5 0.258 -0.680 0.308
C6 0.251 -0.226 1.600
C7 1.141 0.650 2.064
C8 2.218 1.323 1.264
O9 1.915 1.483 -0.108
H10 -2.184 -0.361 -2.765
H11 -1.332 -1.786 -3.590
H12 -0.211 -2.339 -1.496
H13 -1.697 -1.296 0.413
H14 -1.828 1.015 0.391
H15 -1.061 1.132 -1.051
H16 -0.517 -0.659 2.234
H17 1.099 0.869 3.122
H18 3.160 0.774 1.390
H19 2.382 2.324 1.660
H20 1.520 0.655 -0.399

**C=C(C)C(=O)CCC(N)=O**

Bonds of each atom but hydrogen, with their lengths:
C1: C2 1.338, H11 1.080, H12 1.081
C2: C1 1.338, C3 1.498, C4 1.490
C3: C2 1.498, H13 1.089, H14 1.088, H15 1.088
C4: C2 1.490, O5 1.218, C6 1.516
O5: C4 1.218
C6: C4 1.516, C7 1.525, H16 1.091, H17 1.092
C7: C6 1.525, C8 1.517, H18 1.087, H19 1.089
C8: C7 1.517, N9 1.359, O10 1.218
N9: C8 1.359, H20 1.007, H21 1.005
O10: C8 1.218

Angles: C1–C2–C3 123°, C1–C2–C4 121°, C3–C2–C4 116°, C2–C4–O5 119°, C2–C4–C6 120°, O5–C4–C6 121°, C4–C6–C7 113°, C6–C7–C8 111°, C7–C8–N9 115°, C7–C8–O10 122°, N9–C8–O10 123°

Positions:
C1 -0.595 -1.508 2.094
C2 -0.339 -0.227 1.803
C3 -0.050 0.806 2.849
C4 -0.321 0.256 0.394
O5 -0.065 1.426 0.170
C6 -0.645 -0.707 -0.731
C7 -0.530 -0.078 -2.116
C8 0.916 0.018 -2.564
N9 1.532 1.200 -2.300
O10 1.471 -0.908 -3.127
H11 -0.799 -2.242 1.329
H12 -0.606 -1.851 3.119
H13 -0.105 0.368 3.844
H14 -0.759 1.629 2.780
H15 0.940 1.232 2.701
H16 0.004 -1.581 -0.662
H17 -1.663 -1.066 -0.567
H18 -1.031 -0.717 -2.838
H19 -1.006 0.902 -2.118
H20 1.123 1.807 -1.609
H21 2.524 1.239 -2.454

**C=CC[C@](N)(O)c1ccc(C)cc1**

Bonds of each atom but hydrogen, with their lengths:
C1: C2 1.333, H14 1.081, H15 1.083
C2: C1 1.333, C3 1.496, H16 1.084
C3: C2 1.496, C4 1.539, H17 1.092, H18 1.090
C4: C3 1.539, N5 1.440, O6 1.426, C7 1.521
N5: C4 1.440, H19 1.013, H20 1.012
O6: C4 1.426, H21 0.964
C7: C4 1.521, C8 1.397, C13 1.389
C8: C7 1.397, C9 1.389, H22 1.081
C9: C8 1.389, C10 1.396, H23 1.083
C10: C9 1.396, C11 1.503, C12 1.390
C11: C10 1.503, H24 1.092, H25 1.090, H26 1.087
C12: C10 1.390, C13 1.393, H27 1.082
C13: C7 1.389, C12 1.393, H28 1.079

Angles: C1–C2–C3 124°, C2–C3–C4 112°, C3–C4–N5 108°, C3–C4–O6 109°, C3–C4–C7 111°, N5–C4–O6 109°, N5–C4–C7 109°, O6–C4–C7 111°, C4–C7–C8 120°, C4–C7–C13 122°, C8–C7–C13 119°, C7–C8–C9 121°, C8–C9–C10 121°, C9–C10–C11 121°, C9–C10–C12 118°, C11–C10–C12 121°, C10–C12–C13 121°, C7–C13–C12 121°

Positions:
C1 0.833 1.126 -3.554
C2 0.234 0.425 -2.591
C3 -1.067 0.815 -1.965
C4 -0.885 1.371 -0.541
N5 -2.178 1.764 -0.044
O6 -0.039 2.517 -0.601
C7 -0.311 0.311 0.387
C8 -1.076 -0.814 0.703
C9 -0.563 -1.809 1.525
C10 0.724 -1.711 2.057
C11 1.260 -2.779 2.969
C12 1.479 -0.588 1.738
C13 0.970 0.414 0.915
H14 1.785 0.822 -3.965
H15 0.373 2.016 -3.965
H16 0.717 -0.463 -2.199
H17 -1.551 1.591 -2.562
H18 -1.740 -0.041 -1.908
H19 -2.523 2.537 -0.601
H20 -2.083 2.098 0.907
H21 0.662 2.336 -1.237
H22 -2.080 -0.900 0.313
H23 -1.172 -2.673 1.759
H24 0.856 -2.665 3.977
H25 0.984 -3.772 2.615
H26 2.344 -2.729 3.037
H27 2.479 -0.489 2.139
H28 1.568 1.285 0.695